Conformers, computed (gas phase, atoms numbered as in the SMILES, hydrogens last, ±0.1 kcal/mol)

**N[C@@H]1[C@@H](C(=O)O)SC[C@@]1(Cl)Oc1ccccc1**

conformer: shape | relative energy (kcal/mol)
1: H18-N1-C2-C3 73°; C2-C3-C4-O5 141°; C3-C4-O6-H22 5°; C8-C9-O11-C12 -46°; C9-O11-C12-C13 155°; hydrogen bond O6-H···N1 1.85 Å | 0.00
2: H18-N1-C2-C3 73°; C2-C3-C4-O5 27°; C3-C4-O6-H22 -177°; C8-C9-O11-C12 -48°; C9-O11-C12-C13 99° | 0.19
3: H18-N1-C2-C3 74°; C2-C3-C4-O5 140°; C3-C4-O6-H22 5°; C8-C9-O11-C12 166°; C9-O11-C12-C13 83°; hydrogen bond O6-H···N1 1.83 Å | 1.04
4: H18-N1-C2-C3 174°; C2-C3-C4-O5 -47°; C3-C4-O6-H22 177°; C8-C9-O11-C12 -49°; C9-O11-C12-C13 -87° | 1.06
5: H18-N1-C2-C3 68°; C2-C3-C4-O5 -142°; C3-C4-O6-H22 178°; C8-C9-O11-C12 -41°; C9-O11-C12-C13 141° | 1.10

**N[C@@H]1[C@H](C(=O)O)SC[C@@]1(Cl)Oc1ccccc1**

1: H18-N1-C2-C3 -64°; C2-C3-C4-O5 10°; C3-C4-O6-H22 -179°; C8-C9-O11-C12 -51°; C9-O11-C12-C13 94°; hydrogen bond N1-H···O5 2.15 Å | 0.00
2: H18-N1-C2-C3 -177°; C2-C3-C4-O5 165°; C3-C4-O6-H22 -4°; C8-C9-O11-C12 -47°; C9-O11-C12-C13 96°; hydrogen bond O6-H···N1 1.75 Å | 0.10
3: H18-N1-C2-C3 65°; C2-C3-C4-O5 161°; C3-C4-O6-H22 -3°; C8-C9-O11-C12 160°; C9-O11-C12-C13 46°; hydrogen bond O6-H···N1 1.75 Å | 1.59
4: H18-N1-C2-C3 -71°; C2-C3-C4-O5 -148°; C3-C4-O6-H22 175°; C8-C9-O11-C12 -51°; C9-O11-C12-C13 93° | 1.68

**N[C@@H]1[C@H](C(=O)O)SC[C@]1(Cl)Oc1ccccc1**

1: H18-N1-C2-C3 -148°; C2-C3-C4-O5 -131°; C3-C4-O6-H22 -17°; C8-C9-O11-C12 42°; C9-O11-C12-C13 81°; hydrogen bond O6-H···N1 1.84 Å | 0.00
2: H18-N1-C2-C3 -172°; C2-C3-C4-O5 -17°; C3-C4-O6-H22 177°; C8-C9-O11-C12 37°; C9-O11-C12-C13 57°; hydrogen bond N1-H···O5 2.24 Å | 1.01
3: H18-N1-C2-C3 177°; C2-C3-C4-O5 11°; C3-C4-O6-H22 -179°; C8-C9-O11-C12 42°; C9-O11-C12-C13 84°; hydrogen bond N1-H···O5 2.15 Å | 1.13
4: H18-N1-C2-C3 178°; C2-C3-C4-O5 10°; C3-C4-O6-H22 -179°; C8-C9-O11-C12 37°; C9-O11-C12-C13 46°; hydrogen bond N1-H···O5 2.14 Å | 1.43
5: H18-N1-C2-C3 -179°; C2-C3-C4-O5 164°; C3-C4-O6-H22 -4°; C8-C9-O11-C12 44°; C9-O11-C12-C13 30°; hydrogen bond O6-H···N1 1.75 Å | 1.87